## Electron affinities of radicals (calculated, gas phase, 298.15 K, machine-learned potential, ±1.9 kJ/mol)

radical: anion, electron affinity (kJ/mol)
- CO[C](C)C#N: CO[C-](C)C#N, 93
- C[N]C1(C#N)CCSC1: C[N-]C1(C#N)CCSC1, 175
- [CH2]C(=O)OCCCBr: [CH2-]C(=O)OCCCBr, 193